Vibrations, calculated (gas phase, harmonic)

C[C@@H]1C(=O)NC(=O)[C@@H]1c1ccc(F)cc1, C11H10FNO2

Frequencies (harmonic, cm-1): 34, 41, 67, 134, 140, 186, 242, 258, 276, 302, 368, 406, 422, 425, 504, 536, 568, 625, 643, 646, 654, 698, 735, 742, 808, 823, 830, 848, 866, 931, 948, 958, 976, 1036, 1052, 1082, 1117, 1135, 1182, 1196, 1219, 1256, 1270, 1294, 1315, 1329, 1339, 1353, 1369, 1378, 1415, 1450, 1502, 1505, 1556, 1644, 1661, 1802, 1843, 3037, 3044, 3092, 3124, 3141, 3174, 3198, 3217, 3218, 3622
Zero-point energy: 121.2 kcal/mol
Entropy at 298.15 K (vibrations below 60 cm^-1 counted as 60): 466.7 J/(mol K)
Rotational constants (GHz): 1.434, 0.337, 0.306

C[C@@H]1C(=O)NC(=O)[C@@H]1c1ccco1, C9H9NO3

Frequencies (harmonic, cm-1): 38, 59, 94, 134, 150, 243, 265, 284, 299, 353, 423, 534, 608, 611, 632, 647, 683, 691, 742, 749, 806, 828, 838, 885, 897, 912, 935, 984, 1032, 1055, 1086, 1104, 1136, 1167, 1194, 1225, 1251, 1265, 1300, 1336, 1350, 1369, 1379, 1415, 1426, 1502, 1509, 1550, 1646, 1803, 1844, 3033, 3046, 3103, 3128, 3144, 3263, 3278, 3294, 3623
Zero-point energy: 107.5 kcal/mol
Entropy at 298.15 K (vibrations below 60 cm^-1 counted as 60): 435.7 J/(mol K)
Rotational constants (GHz): 1.624, 0.596, 0.481

C[C@@H]1C(=O)NC(=O)[C@H]1c1ccco1, C9H9NO3

Frequencies (harmonic, cm-1): 35, 47, 82, 131, 137, 220, 234, 298, 324, 336, 431, 527, 595, 608, 622, 644, 656, 696, 733, 751, 811, 823, 843, 880, 898, 915, 952, 970, 1031, 1069, 1093, 1113, 1160, 1183, 1192, 1221, 1257, 1272, 1290, 1339, 1348, 1374, 1377, 1417, 1424, 1503, 1508, 1552, 1652, 1806, 1847, 3043, 3054, 3065, 3120, 3141, 3260, 3271, 3295, 3620
Zero-point energy: 107.4 kcal/mol
Entropy at 298.15 K (vibrations below 60 cm^-1 counted as 60): 439.4 J/(mol K)
Rotational constants (GHz): 1.493, 0.578, 0.493

CC[C@@H]1C(=O)NC(=O)[C@@H]1Br, C6H8BrNO2

Frequencies (harmonic, cm-1): 50, 100, 136, 162, 176, 186, 250, 314, 408, 411, 544, 566, 631, 644, 655, 721, 761, 791, 869, 911, 972, 997, 1074, 1117, 1167, 1194, 1208, 1243, 1282, 1304, 1343, 1362, 1372, 1395, 1422, 1498, 1508, 1516, 1810, 1851, 3005, 3036, 3066, 3099, 3119, 3125, 3164, 3626
Zero-point energy: 87.4 kcal/mol
Entropy at 298.15 K (vibrations below 60 cm^-1 counted as 60): 415.6 J/(mol K)
Rotational constants (GHz): 1.060, 0.940, 0.602

CC[C@@H]1C(=O)NC(=O)[C@H]1Br, C6H8BrNO2

Frequencies (harmonic, cm-1): 16, 100, 128, 134, 167, 195, 254, 306, 344, 428, 530, 594, 616, 649, 664, 724, 776, 820, 879, 923, 970, 1012, 1085, 1122, 1154, 1196, 1200, 1254, 1282, 1299, 1342, 1364, 1378, 1385, 1427, 1498, 1509, 1512, 1810, 1851, 3033, 3040, 3070, 3093, 3114, 3117, 3126, 3619
Zero-point energy: 87.4 kcal/mol
Entropy at 298.15 K (vibrations below 60 cm^-1 counted as 60): 419.1 J/(mol K)
Rotational constants (GHz): 1.161, 0.782, 0.536

CC[C@@H]1C(=O)NC(=O)[C@@H]1C(F)F, C7H9F2NO2

Frequencies (harmonic, cm-1): 49, 101, 129, 138, 161, 173, 181, 246, 310, 326, 371, 445, 506, 564, 576, 633, 638, 702, 712, 768, 808, 871, 907, 939, 977, 1038, 1077, 1109, 1131, 1167, 1187, 1210, 1245, 1273, 1299, 1345, 1355, 1362, 1378, 1396, 1413, 1423, 1424, 1506, 1513, 1520, 1804, 1849, 3019, 3042, 3069, 3107, 3108, 3115, 3127, 3133, 3626
Zero-point energy: 102.4 kcal/mol
Entropy at 298.15 K (vibrations below 60 cm^-1 counted as 60): 434.7 J/(mol K)
Rotational constants (GHz): 1.112, 0.947, 0.640